**Geometry, computed (gas phase, Å, at the energy minimum)**

28
C13H11NO3
H -3.7457 0.0050 -0.1650
C 1.3170 -0.9159 0.2569
C -2.3427 3.0738 -0.4223
C -1.0200 2.7009 -0.6103
N 0.9422 -0.2578 -0.9420
H 2.2383 -2.6196 3.6082
H -0.2376 3.4335 -0.7460
H -2.6009 4.1229 -0.4065
O 0.6543 1.0885 -0.8185
C -0.6980 1.3501 -0.6367
H 0.8278 -0.2274 -3.9765
H -1.3959 -0.6772 -0.4931
H 1.5239 -2.8714 -0.6114
C 1.9804 -2.1429 2.6739
O 1.4574 -1.8332 -2.5182
O 0.7248 0.2082 -3.1231
C 1.9072 -2.8845 1.5014
C -3.3316 2.1066 -0.2618
C 1.0851 -0.7233 -2.2236
C -2.9854 0.7627 -0.2899
H 1.1794 0.8955 1.4039
C 1.7145 -0.7809 2.6281
C 1.3831 -0.1625 1.4294
H -4.3610 2.4004 -0.1185
H 2.1081 -3.9463 1.5188
C 1.5746 -2.2885 0.2909
H 1.7625 -0.1853 3.5286
C -1.6620 0.3686 -0.4767
SMILES: O=C(O)N(Oc1ccccc1)c1ccccc1

25
C11H9NO4
O -0.3611 -1.6604 -2.9883
C -0.9161 1.4290 0.2020
C 1.3339 2.1996 0.6578
H 1.5008 4.1065 1.6052
C 0.8219 3.3615 1.2156
H -0.9500 4.4770 1.7035
C 0.1375 -0.7832 -2.3342
C -0.8150 -3.1429 1.3773
C 0.4560 1.2454 0.1572
C -0.5538 3.5708 1.2699
C -1.4115 2.6043 0.7629
C 0.6098 -3.1954 -0.3337
H -1.5840 0.6734 -0.1798
H 0.5281 0.2836 -3.7849
H -1.4491 -3.2678 2.2345
H -2.4810 2.7551 0.8018
C 0.0391 -3.9689 0.7235
C 0.0416 -1.9694 -0.2369
O -0.8374 -1.9154 0.7993
N 0.1867 -0.7885 -0.9523
H 0.2424 -4.9962 0.9656
H 2.3977 2.0194 0.6016
O 1.0790 0.1205 -0.3625
O 0.6585 0.3461 -2.8320
H 1.3261 -3.5041 -1.0731
SMILES: O=C(O)N(Oc1ccccc1)c1ccco1